Computed isomers (gas phase, 298.15 K, from a machine-learned potential, ±0.01 eV)

C7H13NO3

| isomer | enthalpy above the lowest of these (eV) |
| --- | --- |
| CO[C@@H]1C[C@@H](NC(C)=O)CO1 | 0.079 |
| CO[C@@H]1C[C@H](NC(C)=O)CO1 | 0.000 |

C13H16ClN

| isomer | enthalpy above the lowest of these (eV) |
| --- | --- |
| CC(C)(C)/C=C\C=N\c1ccc(Cl)cc1 | 0.213 |
| CC(C)(C)/C=C/C=N\c1ccc(Cl)cc1 | 0.100 |
| CC(C)(C)/C=C\C=N/c1ccc(Cl)cc1 | 0.335 |
| CC(C)(C)/C=C/C=N/c1ccc(Cl)cc1 | 0.000 |